# Heats of reaction, calculated (gas phase, 298.15 K, ±3 kJ/mol)

reaction                                                                                         heat of reaction (kJ/mol)  ΔG (kJ/mol)
COC1CCC(O)CC1 + ClCl ⇌ COC1CCC(O)CC1Cl + Cl                                                      -128                       -126
COC1CCC(O)CC1 + ClCl ⇌ OC1CCC(OCCl)CC1 + Cl                                                      -137                       -133
COC1CCC(O)CC1 ⇌ COC1CC=CCC1 + O                                                                  44                         -5
COC1CCC(O)CC1 ⇌ COC1CCC(=O)CC1 + [H][H]                                                          61                         23
COC1CCC(c2ccncc2)CC1 + ClCl ⇌ COC1CCC(c2ccncc2)CC1Cl + Cl                                        -130                       -128
COC1CCC(c2ccncc2)CC1 + O[N+](=O)[O-] ⇌ COC1CCC(c2ccnc([N+](=O)[O-])c2)CC1 + O                    -124                       -117
COC1CCC(c2ccncc2)CC1 + O[N+](=O)[O-] ⇌ COC1CCC(c2ccncc2[N+](=O)[O-])CC1 + O                      -109                       -102
COC1CCC(c2ccncc2)CC1 + ClCl ⇌ COC1CCC(c2ccnc(Cl)c2)CC1 + Cl                                      -129                       -127
COCC1CCC(SC)CC1 + ClCl ⇌ CSC1CCC(COCCl)CC1 + Cl                                                  -136                       -132
COCC1CCC(SC)CC1 + C ⇌ COC + CSC1CCC(C)CC1                                                        23                         16
COCC1CCC(SC)CC1 + OO ⇌ COCC1CCC(S(C)=O)CC1 + O                                                   -218                       -211
COCC1CCC(SC)CC1 + ClCl ⇌ COC(Cl)C1CCC(SC)CC1 + Cl                                                -143                       -138
COCC1CCCCC1 + C ⇌ CC1CCCCC1 + COC                                                                23                         17
COCC1CCCCC1 + ClCl ⇌ COCC1CCCC(Cl)C1 + Cl                                                        -136                       -134
COCC1CCCCC1 + ClCl ⇌ COCC1(Cl)CCCCC1 + Cl                                                        -141                       -137
COc1ccc(C2CCC(CC(=O)O)CC2)cc1 + O[N+](=O)[O-] ⇌ COc1ccc(C2CCC(CC(=O)O)CC2)c([N+](=O)[O-])c1 + O  -115                       -108
COc1ccc(C2CCC(CC(=O)O)CC2)cc1 ⇌ COc1ccc(C2CCC(C)CC2)cc1 + O=C=O                                  -27                        -73
COc1ccc(C2CCC(CC(=O)O)CC2)cc1 + CN ⇌ CNC(=O)CC1CCC(c2ccc(OC)cc2)CC1 + O                          -26                        -25
COc1ccc(C2CCC(CC(=O)O)CC2)cc1 + ClCl ⇌ COc1ccc(C2CCC(CC(=O)O)CC2)cc1Cl + Cl                      -117                       -114